# Vibrations (calculated, isolated molecules, harmonic)

## O[C@@H]1CCC=C1CF, C6H9FO

Frequencies (harmonic, cm-1): 78, 111, 160, 272, 297, 365, 385, 408, 597, 696, 725, 806, 862, 892, 933, 955, 994, 1013, 1039, 1056, 1086, 1182, 1199, 1249, 1259, 1264, 1312, 1327, 1351, 1384, 1405, 1421, 1478, 1498, 1513, 1708, 3018, 3046, 3058, 3069, 3090, 3120, 3132, 3185, 3820
Zero-point energy: 375.7 kJ/mol
Entropy at 298.15 K (vibrations below 60 cm^-1 counted as 60): 362.9 J/(mol K)
Rotational constants (GHz): 3.476, 1.659, 1.268

## O[C@@H]1CCC=C1OC(F)(F)F, C6H7F3O2

Frequencies (harmonic, cm-1): 36, 71, 104, 137, 209, 245, 297, 357, 364, 441, 452, 536, 609, 626, 656, 690, 753, 818, 850, 883, 912, 950, 996, 1041, 1067, 1111, 1168, 1222, 1226, 1247, 1261, 1276, 1298, 1318, 1322, 1349, 1405, 1418, 1492, 1514, 1716, 3003, 3042, 3077, 3091, 3136, 3233, 3833
Zero-point energy: 346.1 kJ/mol
Entropy at 298.15 K (vibrations below 60 cm^-1 counted as 60): 415.1 J/(mol K)
Rotational constants (GHz): 2.100, 0.730, 0.612